Computed positions (Å) and forces (kJ/mol/Å, ±0.9), distorted molecules. Atoms in the order of the SMILES, hydrogens last

CS[C@@H]1CC[C@@H]1C(N)=O

Energy above the relaxed shape: 110.9 kJ/mol

atom x y z Fx Fy Fz
C1 -0.823 -2.231 0.551 305.6 390.8 254.8
S2 0.488 -1.919 -0.595 36.7 -240.1 -146.1
C3 1.076 -0.362 -0.279 185.1 331.0 64.8
C4 1.334 0.299 1.134 -180.8 -160.2 -29.9
C5 1.082 1.675 0.560 -96.7 -154.5 -93.2
C6 0.366 1.007 -0.677 109.8 -2.1 141.7
C7 -1.121 0.896 -0.531 137.3 89.6 -211.9
N8 -1.652 0.410 -1.723 -395.9 317.5 488.3
O9 -1.752 1.343 0.399 -52.5 -57.6 3.8
H10 -1.449 -1.392 0.486 -138.8 68.7 4.4
H11 -0.380 -2.196 1.582 -53.5 -37.5 -75.0
H12 -1.267 -3.094 0.367 -183.1 -361.3 -92.2
H13 2.063 -0.268 -0.771 -44.3 -56.3 -9.8
H14 2.218 0.014 1.649 82.8 1.5 32.0
H15 0.467 0.002 1.731 16.4 18.1 32.7
H16 0.390 2.251 1.109 -33.7 91.4 66.7
H17 1.988 2.151 0.313 81.7 84.7 -42.7
H18 0.680 1.425 -1.623 -33.1 -17.5 -39.2
H19 -2.622 0.203 -1.538 -20.5 -12.3 -62.0
H20 -1.226 -0.142 -2.323 277.7 -293.9 -287.2

OB(O)C/C(O)=C/Br

Energy above the relaxed shape: 43.7 kJ/mol

atom x y z Fx Fy Fz
O1 -0.660 -0.843 2.598 51.0 784.7 -331.1
B2 -0.577 -0.839 1.240 1.9 20.2 -6.3
O3 -0.558 -2.022 0.573 -0.9 0.8 6.4
C4 -0.537 0.571 0.512 0.6 0.4 0.0
C5 0.209 0.569 -0.777 -1.5 -0.8 0.5
O6 -0.290 -0.331 -1.671 0.4 -0.9 -0.6
C7 1.268 1.339 -1.030 0.9 0.5 -1.9
Br8 2.167 1.228 -2.685 0.4 0.2 -0.5
H9 -0.711 -1.630 2.903 -52.4 -804.3 332.8
H10 -0.511 -1.889 -0.379 0.3 0.6 0.1
H11 -0.125 1.326 1.180 -0.9 -2.2 -1.0
H12 -1.574 0.861 0.306 0.5 0.2 0.0
H13 0.240 -0.285 -2.478 -0.6 -0.1 0.5
H14 1.667 2.053 -0.334 0.3 0.8 1.2